Bond strengths (calculated, gas phase, 298.15 K, some bonds left out, machine-learned potential, ±0.5 kcal/mol)

NNC1CCC2CCC21:

bond	radicals formed	bond dissociation enthalpy (kcal/mol)
N-N	amino radical ([NH2]) + [NH]C1CCC2CCC12	64.9
C-N	[NH]N + [CH]1CCC2CCC12	66.7
N-H	N[N]C1CCC2CCC21 + hydrogen atom ([H])	79.9
N-H	[NH]NC1CCC2CCC21 + hydrogen atom ([H])	82.4
C-H	NN[C]1CCC2CCC12 + hydrogen atom ([H])	91.5
C-H	NNC1C[CH]C2CCC21 + hydrogen atom ([H])	98.3
C-H	NNC1CCC2C[CH]C21 + hydrogen atom ([H])	99.0
C-H	NNC1CCC2[CH]CC21 + hydrogen atom ([H])	99.7
C-H	NNC1[CH]CC2CCC21 + hydrogen atom ([H])	100.8
C-H	NNC1CC[C]2CCC21 + hydrogen atom ([H])	102.6
C-H	NNC1CCC2CC[C]21 + hydrogen atom ([H])	102.6

NNC1CCC2COC2COC1:

bond	radicals formed	bond dissociation enthalpy (kcal/mol)
N-N	amino radical ([NH2]) + [NH]C1CCC2COC2COC1	65.1
C-N	[NH]N + [CH]1CCC2COC2COC1	66.2
N-H	N[N]C1CCC2COC2COC1 + hydrogen atom ([H])	79.5
N-H	[NH]NC1CCC2COC2COC1 + hydrogen atom ([H])	81.2
C-H	NN[C]1CCC2COC2COC1 + hydrogen atom ([H])	91.3
C-H	NNC1CCC2CO[C]2COC1 + hydrogen atom ([H])	93.3
C-H	NNC1[CH]OCC2OCC2CC1 + hydrogen atom ([H])	95.7
C-H	NNC1CCC2COC2[CH]OC1 + hydrogen atom ([H])	96.3
C-H	NNC1CC[C]2COC2COC1 + hydrogen atom ([H])	97.8
C-H	NNC1CCC2[CH]OC2COC1 + hydrogen atom ([H])	97.9
C-H	NNC1C[CH]C2COC2COC1 + hydrogen atom ([H])	98.5
C-H	NNC1[CH]CC2COC2COC1 + hydrogen atom ([H])	99.3

NNC1CCC2Nc3nnsc3C12Cl:

bond	radicals formed	bond dissociation enthalpy (kcal/mol)
N-N	amino radical ([NH2]) + [NH]C1CCC2Nc3nnsc3C12Cl	66.1
C-N	[NH]N + ClC12[CH]CCC1Nc1nnsc12	67.5
C-Cl	NNC1CCC2Nc3nnsc3[C]12 + chlorine atom ([Cl])	72.0
N-H	N[N]C1CCC2Nc3nnsc3C12Cl + hydrogen atom ([H])	80.3
N-H	[NH]NC1CCC2Nc3nnsc3C12Cl + hydrogen atom ([H])	84.3
N-H	NNC1CCC2[N]c3nnsc3C21Cl + hydrogen atom ([H])	86.8
C-H	NN[C]1CCC2Nc3nnsc3C12Cl + hydrogen atom ([H])	90.1
C-H	NNC1C[CH]C2Nc3nnsc3C21Cl + hydrogen atom ([H])	99.6
C-H	NNC1[CH]CC2Nc3nnsc3C12Cl + hydrogen atom ([H])	100.9

NNC1CCCC(CC(=O)c2cnccc2S(N)(=O)=O)C1:

bond	radicals formed	bond dissociation enthalpy (kcal/mol)
N-N	amino radical ([NH2]) + [NH]C1CCCC(CC(=O)c2cnccc2S(N)(=O)=O)C1	64.6
C-N	[NH]N + NS(=O)(=O)c1ccncc1C(=O)CC1C[CH]CCC1	67.0
N-S	NNC1CCCC(CC(=O)c2cnccc2[S](=O)=O)C1 + amino radical ([NH2])	79.4
N-H	N[N]C1CCCC(CC(=O)c2cnccc2S(N)(=O)=O)C1 + hydrogen atom ([H])	79.5
N-H	[NH]NC1CCCC(CC(=O)c2cnccc2S(N)(=O)=O)C1 + hydrogen atom ([H])	80.6
C-S	NNC1CCCC(CC(=O)c2[c]ccnc2)C1 + N[S](=O)=O	82.3
C-C	NNC1C[CH]CCC1 + [CH2]C(=O)c1cnccc1S(N)(=O)=O	82.9
C-C	[CH2]C1CCCC(NN)C1 + NS(=O)(=O)c1ccncc1[C]=O	87.1
C-H	NNC1CCCC([CH]C(=O)c2cnccc2S(N)(=O)=O)C1 + hydrogen atom ([H])	90.9
C-H	NN[C]1CCCC(CC(=O)c2cnccc2S(N)(=O)=O)C1 + hydrogen atom ([H])	93.2
C-H	NNC1CCC[C](CC(=O)c2cnccc2S(N)(=O)=O)C1 + hydrogen atom ([H])	95.4
C-H	NNC1C[CH]CC(CC(=O)c2cnccc2S(N)(=O)=O)C1 + hydrogen atom ([H])	99.0
C-H	NNC1CC[CH]C(CC(=O)c2cnccc2S(N)(=O)=O)C1 + hydrogen atom ([H])	99.5
C-H	NNC1[CH]C(CC(=O)c2cnccc2S(N)(=O)=O)CCC1 + hydrogen atom ([H])	99.8
C-H	NNC1[CH]CCC(CC(=O)c2cnccc2S(N)(=O)=O)C1 + hydrogen atom ([H])	99.9
C-C	NNC1CCCC(C[C]=O)C1 + NS(=O)(=O)c1[c]cncc1	99.9
C-H	NNC1CCCC(CC(=O)c2[c]nccc2S(N)(=O)=O)C1 + hydrogen atom ([H])	106.2
C-H	NNC1CCCC(CC(=O)c2cn[c]cc2S(N)(=O)=O)C1 + hydrogen atom ([H])	108.1
N-H	[NH]S(=O)(=O)c1ccncc1C(=O)CC1CCCC(NN)C1 + hydrogen atom ([H])	108.7
C-H	NNC1CCCC(CC(=O)c2cnc[c]c2S(N)(=O)=O)C1 + hydrogen atom ([H])	115.3

NNC1CCCC(F)C1:

bond	radicals formed	bond dissociation enthalpy (kcal/mol)
N-N	amino radical ([NH2]) + [NH]C1CCCC(F)C1	64.9
C-N	[NH]N + FC1C[CH]CCC1	67.6
N-H	N[N]C1CCCC(F)C1 + hydrogen atom ([H])	79.5
N-H	[NH]NC1CCCC(F)C1 + hydrogen atom ([H])	81.6
C-H	NN[C]1CCCC(F)C1 + hydrogen atom ([H])	91.8
C-H	NNC1CCC[C](F)C1 + hydrogen atom ([H])	98.5
C-H	NNC1C[CH]CC(F)C1 + hydrogen atom ([H])	99.3
C-H	NNC1CC[CH]C(F)C1 + hydrogen atom ([H])	100.2
C-H	NNC1[CH]CCC(F)C1 + hydrogen atom ([H])	100.2
C-H	NNC1[CH]C(F)CCC1 + hydrogen atom ([H])	101.2
C-F	NNC1C[CH]CCC1 + fluorine atom ([F])	115.2

NNC1CCCC1:

bond	radicals formed	bond dissociation enthalpy (kcal/mol)
C-N	[NH]N + [CH]1CCCC1	65.3
N-N	amino radical ([NH2]) + [NH]C1CCCC1	65.6
N-H	N[N]C1CCCC1 + hydrogen atom ([H])	79.9
N-H	[NH]NC1CCCC1 + hydrogen atom ([H])	81.4
C-H	NN[C]1CCCC1 + hydrogen atom ([H])	91.0
C-H	NNC1C[CH]CC1 + hydrogen atom ([H])	96.6
C-H	NNC1[CH]CCC1 + hydrogen atom ([H])	97.7